Tautomers (computed, isolated molecules, 298.15 K, ±0.02 eV)

tautomer A: tautomer B; ΔH (A to B) (eV); ΔG (A to B) (eV)
CC(=O)OCCc1cccc(Br)c1: C=C(O)OCCc1cccc(Br)c1; 1.129; 1.147
CSCN(C)C(=O)CC(N)=O: CSCN(C)C(=O)CC(=N)O; 0.603; 0.605
CSCN(C)C(=O)CC(N)=O: CSCN(C)C(O)=CC(N)=O; 0.412; 0.420
CSCN(C)C(=O)CC(N)=O: CSCN(C)C(=O)C=C(N)O; 0.302; 0.335
CSCN(C)C(=O)CC(N)=O: CSCN(C)C(O)=CC(=N)O; 1.150; 1.190
CC(=O)NC1CCCCC1C#N: CC(O)=NC1CCCCC1C#N; 0.623; 0.646
CC(=O)NC1CCCCC1C#N: C=C(O)NC1CCCCC1C#N; 1.050; 1.081
CC(C)(C)N1CCC(C=O)C1: CC(C)(C)N1CCC(=CO)C1; 0.354; 0.366
O=C(O)CCCCCCl: OC(O)=CCCCCCl; 1.122; 1.079
CCNC(=O)NCCN: CCNC(O)=NCCN; 0.543; 0.567
CCNC(=O)NCCN: CCN=C(O)NCCN; 0.679; 0.697
CC(=O)c1ccc(C2CC2)o1: CC(=O)C1C=CC(=C2CC2)O1; 1.210; 1.209
CC(=O)c1ccc(C2CC2)o1: C=C(O)C1C=CC(=C2CC2)O1; 1.711; 1.731
CC(=O)c1ccc(C2CC2)o1: C=C(O)c1ccc(C2CC2)o1; 0.536; 0.565
CC(=O)c1ccc(C2CC2)o1: CC(O)=c1ccc(=C2CC2)o1; 1.290; 1.302
C#Cc1cccc(C(=O)NCBr)c1: C#Cc1cccc(C(O)=NCBr)c1; 0.498; 0.508